Calculated conformers (gas phase, atoms numbered as in the SMILES, hydrogens last, ±0.4 kJ/mol)

N[C@@H]1COCN[C@H]1NO

| conformer | shape | energy above the lowest (kJ/mol) |
| --- | --- | --- |
| 1 | H10-N1-C2-C3 -73°; N6-C7-N8-O9 54°; C7-N8-O9-H20 126°; N1 on C2 equatorial; N8 on C7 equatorial | 0.0 |
| 2 | H10-N1-C2-C3 50°; N6-C7-N8-O9 -81°; C7-N8-O9-H20 106°; N1 on C2 equatorial; N8 on C7 equatorial | 1.9 |
| 3 | H10-N1-C2-C3 176°; N6-C7-N8-O9 -57°; C7-N8-O9-H20 40°; N1 on C2 equatorial; N8 on C7 equatorial; hydrogen bond O9-H···N6 2.21 Å | 9.7 |
| 4 | H10-N1-C2-C3 -74°; N6-C7-N8-O9 -166°; C7-N8-O9-H20 -136°; N1 on C2 equatorial; N8 on C7 equatorial; hydrogen bond N1-H···O9 2.20 Å | 10.3 |
| 5 | H10-N1-C2-C3 -68°; N6-C7-N8-O9 -63°; C7-N8-O9-H20 -123°; N1 on C2 equatorial; N8 on C7 equatorial | 13.5 |

CC(=O)C/N=C/CCc1ccccc1

| conformer | shape | energy above the lowest (kJ/mol) |
| --- | --- | --- |
| 1 | C1-C2-C4-N5 30°; C2-C4-N5-C6 117°; N5-C6-C7-C8 113°; C6-C7-C8-C9 -59°; C7-C8-C9-C10 100° | 0.0 |
| 2 | C1-C2-C4-N5 155°; C2-C4-N5-C6 89°; N5-C6-C7-C8 107°; C6-C7-C8-C9 62°; C7-C8-C9-C10 -95° | 5.8 |
| 3 | C1-C2-C4-N5 -29°; C2-C4-N5-C6 -125°; N5-C6-C7-C8 -110°; C6-C7-C8-C9 -61°; C7-C8-C9-C10 99° | 6.5 |
| 4 | C1-C2-C4-N5 -30°; C2-C4-N5-C6 -128°; N5-C6-C7-C8 -117°; C6-C7-C8-C9 -62°; C7-C8-C9-C10 -75° | 6.6 |